**Calculated conformers (isolated molecules, atoms numbered as in the SMILES, hydrogens last, from a machine-learned potential, ±0.1 kcal/mol)**

CN(/C=C\c1ccncc1)CC1CC1

| conformer | shape | energy above the lowest (kcal/mol) |
| --- | --- | --- |
| 1 | C1-N2-C3-C4 -18°; C3-C4-C5-C6 -37°; C1-N2-C11-C12 79°; N2-C11-C12-C13 -156° | 0.00 |
| 2 | C1-N2-C3-C4 -17°; C3-C4-C5-C6 -38°; C1-N2-C11-C12 75°; N2-C11-C12-C13 -88° | 0.04 |
| 3 | C1-N2-C3-C4 -172°; C3-C4-C5-C6 25°; C1-N2-C11-C12 -65°; N2-C11-C12-C13 160° | 0.61 |
| 4 | C1-N2-C3-C4 -175°; C3-C4-C5-C6 -154°; C1-N2-C11-C12 -66°; N2-C11-C12-C13 -156° | 0.63 |

CO[C@H](NC(=O)c1ccccc1)C(C)(C)C

| conformer | shape | energy above the lowest (kcal/mol) |
| --- | --- | --- |
| 1 | C1-O2-C3-N4 -68°; O2-C3-N4-C5 105°; C3-N4-C5-O6 5°; N4-C5-C7-C8 -23°; O2-C3-C13-C14 -176° | 0.00 |
| 2 | C1-O2-C3-N4 -70°; O2-C3-N4-C5 113°; C3-N4-C5-O6 4°; N4-C5-C7-C8 -156°; O2-C3-C13-C14 62° | 0.12 |
| 3 | C1-O2-C3-N4 -70°; O2-C3-N4-C5 150°; C3-N4-C5-O6 151°; N4-C5-C7-C8 139°; O2-C3-C13-C14 -178° | 4.19 |
| 4 | C1-O2-C3-N4 -58°; O2-C3-N4-C5 -40°; C3-N4-C5-O6 0°; N4-C5-C7-C8 -154°; O2-C3-C13-C14 -177° | 6.43 |
| 5 | C1-O2-C3-N4 -58°; O2-C3-N4-C5 -41°; C3-N4-C5-O6 -3°; N4-C5-C7-C8 154°; O2-C3-C13-C14 -178° | 6.70 |

CO[C@H]1c2cncc(N)c2[C@H]1N(C)C

| conformer | shape | energy above the lowest (kcal/mol) |
| --- | --- | --- |
| 1 | C1-O2-C3-C4 75°; C7-C8-N9-H21 25°; C10-C11-N12-C13 175° | 0.00 |
| 2 | C1-O2-C3-C4 178°; C7-C8-N9-H21 -24°; C10-C11-N12-C13 33° | 0.83 |
| 3 | C1-O2-C3-C4 -31°; C7-C8-N9-H21 -25°; C10-C11-N12-C13 175° | 1.07 |